Relaxed molecules, computed positions (Å). Atoms in no particular order

atom x y z
H1 1.377 0.261 3.653
H2 2.352 0.016 2.205
B3 -1.600 -0.448 -2.776
H4 -0.364 2.394 1.124
O5 -2.668 0.385 -2.582
H6 1.382 2.179 1.234
C7 1.076 -1.097 -0.172
C8 0.221 -0.208 0.453
C9 1.380 -0.182 2.658
H10 1.964 -1.524 0.261
H11 -1.547 0.696 -0.264
H12 -0.688 0.215 2.308
H13 -3.240 0.417 -3.351
C14 -0.599 -0.599 -1.620
C15 0.432 1.939 1.711
N16 -0.773 0.078 -0.432
H17 1.263 -1.260 2.760
O18 -1.493 -1.091 -3.977
C19 0.267 0.421 1.812
H20 0.421 2.390 2.704
C21 0.562 -1.340 -1.467
H22 0.996 -1.991 -2.208
H23 -0.720 -1.652 -4.032

Bonds of each atom but hydrogen, with their lengths:
B3: O5 1.368, C14 1.537, O18 1.366
O5: B3 1.368, H13 0.959
C7: C8 1.383, H10 1.076, C21 1.414
C8: C7 1.383, N16 1.361, C19 1.498
C9: H1 1.089, H2 1.091, H17 1.089, C19 1.523
C14: B3 1.537, N16 1.378, C21 1.386
C15: H4 1.089, H6 1.090, C19 1.530, H20 1.091
N16: C8 1.361, H11 1.005, C14 1.378
O18: B3 1.366, H23 0.957
C19: C8 1.498, C9 1.523, H12 1.096, C15 1.530
C21: C7 1.414, C14 1.386, H22 1.078

Aromatic bonds: C7:C8, C7:C21, C8:N16, C14:N16, C14:C21

SMILES: CC(C)c1ccc(B(O)O)[nH]1

Atoms in the order of the SMILES: C9, C19, C15, C8, C7, C21, C14, B3, O5, O18, N16

---

atom x y z
O1 -2.795 0.348 -1.371
C2 0.358 0.101 1.332
H3 2.741 0.779 2.426
C4 2.800 -0.014 1.678
H5 1.652 -1.956 0.092
H6 2.792 -1.001 -0.860
C7 1.807 -0.990 -0.392
H8 3.788 0.029 1.220
H9 1.089 1.644 -0.819
H10 2.708 -0.973 2.191
H11 -1.605 -1.537 1.087
N12 -0.741 0.230 0.394
O13 -3.642 -1.528 -0.467
H14 1.060 -0.877 -1.177
C15 -2.793 -0.670 -0.516
H16 -4.844 0.438 -1.698
H17 -3.937 -0.546 -2.856
H18 2.843 1.525 -0.608
H19 0.295 0.950 2.017
H20 1.854 2.314 0.623
C21 1.715 0.150 0.619
C22 -3.917 0.362 -2.261
H23 0.283 -0.823 1.921
H24 -3.775 1.232 -2.890
C25 -1.620 -0.679 0.410
C26 1.883 1.490 -0.092

Bonds of each atom but hydrogen, with their lengths:
O1: C15 1.329, C22 1.432
C2: N12 1.451, H19 1.093, C21 1.534, H23 1.098
C4: H3 1.092, H8 1.090, H10 1.091, C21 1.525
C7: H5 1.092, H6 1.091, H14 1.089, C21 1.526
N12: C2 1.451, C25 1.265
O13: C15 1.208
C15: O1 1.329, O13 1.208, C25 1.494
C21: C2 1.534, C4 1.525, C7 1.526, C26 1.526
C22: O1 1.432, H16 1.087, H17 1.086, H24 1.083
C25: H11 1.093, N12 1.265, C15 1.494
C26: H9 1.088, H18 1.090, H20 1.091, C21 1.526

Double bonds: N12=C25, O13=C15

SMILES: COC(=O)/C=N/CC(C)(C)C

Atoms in the order of the SMILES: C22, O1, C15, O13, C25, N12, C2, C21, C7, C4, C26

---

atom x y z
C1 -2.013 1.825 -0.440
H2 1.083 -2.436 -1.435
O3 -2.159 3.091 -0.020
H4 1.857 1.233 1.580
H5 1.862 -3.647 -0.398
C6 1.210 -2.778 -0.412
N7 0.084 1.832 0.787
C8 0.872 -0.243 0.410
H9 0.250 -3.036 0.028
C10 -0.334 -0.146 -0.252
C11 -0.770 1.164 0.020
S12 2.040 -1.524 0.573
N13 1.075 0.958 1.013
H14 -1.390 3.316 0.520
H15 -0.837 -0.887 -0.843
O16 -2.829 1.281 -1.132

Bonds of each atom but hydrogen, with their lengths:
C1: O3 1.342, C11 1.481, O16 1.200
O3: C1 1.342, H14 0.966
C6: H2 1.086, H5 1.086, H9 1.087, S12 1.798
N7: C11 1.328, N13 1.341
C8: C10 1.379, S12 1.741, N13 1.359
C10: C8 1.379, C11 1.407, H15 1.073
C11: C1 1.481, N7 1.328, C10 1.407
S12: C6 1.798, C8 1.741
N13: H4 1.004, N7 1.341, C8 1.359
O16: C1 1.200

Double bond: C1=O16
Aromatic bonds: N7:C11, N7:N13, C8:C10, C8:N13, C10:C11

SMILES: CSc1cc(C(=O)O)n[nH]1

Atoms in the order of the SMILES: C6, S12, C8, C10, C11, C1, O16, O3, N7, N13

---

atom x y z
C1 -1.257 0.583 -1.362
C2 -0.702 -0.122 -0.217
C3 1.397 -0.673 1.006
H4 1.815 -1.148 0.120
O5 -0.368 -0.465 -1.588
H6 0.897 -1.440 1.597
H7 -0.932 1.573 -1.654
Br8 -3.079 0.297 -1.885
H9 -1.343 -0.861 0.252
H10 0.934 1.198 0.033
H11 -0.002 0.902 1.494
H12 2.218 -0.272 1.598
C13 0.421 0.427 0.607

Bonds of each atom but hydrogen, with their lengths:
C1: C2 1.455, O5 1.393, H7 1.082, Br8 1.917
C2: C1 1.455, O5 1.452, H9 1.085, C13 1.497
C3: H4 1.089, H6 1.090, H12 1.089, C13 1.524
O5: C1 1.393, C2 1.452
Br8: C1 1.917
C13: C2 1.497, C3 1.524, H10 1.090, H11 1.091

SMILES: CC[C@@H]1O[C@H]1Br

Atoms in the order of the SMILES: C3, C13, C2, O5, C1, Br8

---

atom x y z
C1 1.612 1.445 2.034
H2 -2.369 -1.149 -2.151
C3 1.240 0.730 -0.342
O4 -1.426 1.059 1.520
C5 -1.668 -2.441 -0.571
H6 -2.360 -0.399 -0.562
C7 1.942 0.699 0.975
H8 -1.118 -3.128 -1.212
H9 2.734 -0.031 1.082
C10 1.385 -1.887 -2.382
C11 0.292 -1.159 -2.599
C12 -0.820 1.809 2.549
H13 -1.534 2.589 2.810
H14 -0.790 0.428 1.153
H15 1.872 -2.416 -3.188
H16 0.335 2.951 1.164
H17 -1.139 -2.368 0.377
H18 0.733 1.685 -0.503
H19 -0.127 -1.095 -3.597
C20 -0.466 -0.412 -1.537
O21 0.266 -0.316 -0.322
H22 0.768 3.217 2.846
C23 -1.806 -1.071 -1.218
H24 -0.655 1.194 3.441
H25 1.808 -1.968 -1.391
H26 -0.667 0.604 -1.903
H27 2.164 1.279 2.952
C28 0.500 2.450 2.117
H29 -2.651 -2.868 -0.378
H30 1.940 0.566 -1.164

Bonds of each atom but hydrogen, with their lengths:
C1: C7 1.337, H27 1.084, C28 1.501
C3: C7 1.493, H18 1.093, O21 1.429, H30 1.092
O4: C12 1.410, H14 0.968
C5: H8 1.089, H17 1.088, C23 1.521, H29 1.089
C7: C1 1.337, C3 1.493, H9 1.082
C10: C11 1.331, H15 1.080, H25 1.081
C11: C10 1.331, H19 1.084, C20 1.503
C12: O4 1.410, H13 1.089, H24 1.096, C28 1.530
C20: C11 1.503, O21 1.422, C23 1.527, H26 1.098
O21: C3 1.429, C20 1.422
C23: H2 1.092, C5 1.521, H6 1.090, C20 1.527
C28: C1 1.501, C12 1.530, H16 1.089, H22 1.092

Double bonds: C1=C7, C10=C11

SMILES: C=C[C@@H](CC)OC/C=C\CCO

Atoms in the order of the SMILES: C10, C11, C20, C23, C5, O21, C3, C7, C1, C28, C12, O4

---

atom x y z
O1 -1.328 -0.014 -0.805
C2 -0.432 -1.991 1.841
F3 -0.391 -3.359 1.830
C4 -0.452 0.526 -1.464
H5 0.793 2.649 0.733
C6 0.028 1.935 0.428
H7 -0.948 2.398 0.554
C8 0.941 -1.472 1.468
O9 0.999 -0.153 1.023
H10 0.537 0.819 -3.371
H11 -0.996 -0.080 -3.419
C12 0.061 0.766 1.391
H13 0.453 -0.855 -2.787
O14 1.935 -2.118 1.443
C15 -0.084 0.090 -2.854
H16 -1.167 -1.638 1.117
N17 0.259 1.561 -0.943
O18 -0.590 0.704 2.391
H19 1.086 1.878 -1.413
H20 -0.702 -1.643 2.834

Bonds of each atom but hydrogen, with their lengths:
O1: C4 1.222
C2: F3 1.369, C8 1.514, H16 1.090, H20 1.086
F3: C2 1.369
C4: O1 1.222, C15 1.503, N17 1.359
C6: H5 1.090, H7 1.088, C12 1.515, N17 1.440
C8: C2 1.514, O9 1.393, O14 1.186
O9: C8 1.393, C12 1.364
C12: C6 1.515, O9 1.364, O18 1.195
O14: C8 1.186
C15: C4 1.503, H10 1.088, H11 1.086, H13 1.089
N17: C4 1.359, C6 1.440, H19 1.003
O18: C12 1.195

Double bonds: O1=C4, C8=O14, C12=O18

SMILES: CC(=O)NCC(=O)OC(=O)CF

Atoms in the order of the SMILES: C15, C4, O1, N17, C6, C12, O18, O9, C8, O14, C2, F3

---

atom x y z
O1 -0.293 -0.750 -4.856
C2 1.120 -2.304 2.917
C3 -1.826 0.528 -1.924
H4 -0.792 0.973 1.899
C5 0.432 -0.289 -2.292
C6 -1.506 0.784 -0.597
C7 -0.229 0.515 -0.113
H8 0.533 -3.109 3.344
H9 1.755 -1.851 3.673
Cl10 1.242 2.615 3.053
H11 0.449 2.910 0.863
O12 -0.994 -1.354 2.248
N13 -1.175 -0.281 -4.151
H14 1.932 1.933 0.914
H15 1.763 -2.693 2.130
H16 1.724 -0.245 -0.585
O17 -2.308 -0.024 -4.528
H18 -2.260 1.179 0.070
O19 0.905 -0.198 1.903
C20 0.120 0.843 1.318
H21 -2.810 0.722 -2.320
C22 -0.846 -0.004 -2.746
H23 1.160 -0.707 -2.969
C24 0.962 2.100 1.374
C25 0.202 -1.273 2.338
C26 0.736 -0.022 -0.964

Bonds of each atom but hydrogen, with their lengths:
O1: N13 1.223
C2: H8 1.084, H9 1.086, H15 1.088, C25 1.497
C3: C6 1.389, H21 1.078, C22 1.385
C5: C22 1.386, H23 1.078, C26 1.388
C6: C3 1.389, C7 1.392, H18 1.081
C7: C6 1.392, C20 1.509, C26 1.394
Cl10: C24 1.778
O12: C25 1.202
N13: O1 1.223, O17 1.221, C22 1.469
O17: N13 1.221
O19: C20 1.429, C25 1.356
C20: H4 1.089, C7 1.509, O19 1.429, C24 1.514
C22: C3 1.385, C5 1.386, N13 1.469
C24: Cl10 1.778, H11 1.086, H14 1.086, C20 1.514
C25: C2 1.497, O12 1.202, O19 1.356
C26: C5 1.388, C7 1.394, H16 1.081

Double bonds: O12=C25, N13=O17
Aromatic bonds: C3:C6, C3:C22, C5:C22, C5:C26, C6:C7, C7:C26

SMILES: CC(=O)O[C@@H](CCl)c1ccc([N+](=O)[O-])cc1

Atoms in the order of the SMILES: C2, C25, O12, O19, C20, C24, Cl10, C7, C6, C3, C22, N13, O17, O1, C5, C26

---

atom x y z
C1 -1.215 0.353 0.430
O2 0.210 -2.599 -1.504
H3 2.109 -2.238 0.439
H4 -1.340 3.710 0.323
C5 -1.096 2.661 0.275
H6 -1.657 -0.609 0.648
H7 0.534 -1.950 1.164
H8 0.106 -0.827 -2.448
C9 1.020 -0.594 -0.440
C10 0.048 0.495 -0.080
C11 0.400 -1.410 -1.558
C12 1.412 -1.461 0.748
H13 1.872 -0.851 1.522
C14 -1.871 1.597 0.637
H15 1.911 -0.125 -0.871
S16 0.426 2.153 -0.316
H17 -2.869 1.696 1.034

Bonds of each atom but hydrogen, with their lengths:
C1: H6 1.081, C10 1.369, C14 1.422
O2: C11 1.205
C5: H4 1.078, C14 1.365, S16 1.710
C9: C10 1.503, C11 1.517, C12 1.522, H15 1.095
C10: C1 1.369, C9 1.503, S16 1.717
C11: O2 1.205, H8 1.104, C9 1.517
C12: H3 1.089, H7 1.088, C9 1.522, H13 1.088
C14: C1 1.422, C5 1.365, H17 1.079
S16: C5 1.710, C10 1.717

Double bond: O2=C11
Aromatic bonds: C1:C10, C1:C14, C5:C14, C5:S16, C10:S16

SMILES: C[C@@H](C=O)c1cccs1

Atoms in the order of the SMILES: C12, C9, C11, O2, C10, C1, C14, C5, S16